Torsional energies, calculated (gas phase, the rest relaxed at each angle, atoms numbered as in the SMILES, hydrogens last, machine-learned potential, ±0.1 kcal/mol):

CO[C@@H]1CCOC1=O:

C1-O2-C3-C4 angle (degrees): torsional energy (kcal/mol)
-150: 0.7
-120: 2.7
-90: 2.3
-60: 2.3
-30: 5.2
0: 6.5
30: 4.0
60: 1.8
90: 2.9
120: 5.0
150: 3.5
180: 0.5

C=C(c1ccco1)C1CC1:

C1-C2-C3-C4 angle (degrees): torsional energy (kcal/mol)
-150: 0.9
-120: 4.1
-90: 5.5
-60: 3.5
-30: 2.1
0: 2.0
30: 2.1
60: 3.5
90: 5.5
120: 4.1
150: 0.9
180: 0.0

COc1ccc(C(C)=C=O)cc1:

C1-O2-C3-C4 angle (degrees): torsional energy (kcal/mol)
-150: 1.3
-120: 2.6
-90: 2.9
-60: 2.6
-30: 1.0
0: 0.0
30: 1.0
60: 2.6
90: 2.9
120: 2.6
150: 1.3
180: 0.2

C#Cc1nccc(CCl)n1:

C6-C7-C8-Cl9 angle (degrees): torsional energy (kcal/mol)
-150: 3.0
-120: 1.8
-90: 1.0
-60: 0.7
-30: 0.3
0: 0.0
30: 0.3
60: 0.7
90: 1.0
120: 1.8
150: 3.0
180: 3.6

CP(C)[C@@H]1C=CC=CC1=O:

C1-P2-C4-C5 angle (degrees): torsional energy (kcal/mol)
-150: 1.7
-120: 4.2
-90: 2.4
-60: 1.2
-30: 3.6
0: 5.2
30: 3.2
60: 2.0
90: 3.9
120: 4.6
150: 2.0
180: 0.0